## Geometry (computed, gas phase, Å, at the energy minimum)

15
C4H6N2O3
O 0.2275 2.8476 -0.6102
C -0.3350 -0.2564 0.1152
O 2.3436 3.1941 -0.2671
H 2.5209 0.9180 0.3861
C -1.4818 -2.4674 0.1857
H 1.0860 1.2643 1.4076
H -0.7054 -1.5173 -1.5597
H -0.6662 0.0412 1.1129
H -2.1171 -3.2191 -0.3116
C 1.4608 1.1418 0.3874
N 0.7301 0.1968 -0.4055
H -2.1447 -0.7711 -0.8871
N 1.3349 2.5100 -0.2332
O -1.0671 -2.6513 1.3033
C -1.1866 -1.2312 -0.6236

Structure: O=CC/C=N/C[N+](=O)[O-]

15
C4H6N2O3
O -3.0005 1.2894 -0.1191
H 0.4170 0.0898 1.3060
C 1.0117 -0.0053 -0.7804
H -0.1975 -2.2342 0.9440
C 1.1072 -0.4423 0.6571
N 0.2334 0.8390 -1.3293
H -1.1141 2.3975 -1.0530
O 1.6967 -2.7515 0.5029
C 0.8362 -1.9364 0.7196
H 2.1347 -0.2891 0.9885
O -1.7964 -0.5142 -0.0935
C -0.7274 1.5350 -0.5250
H -0.3688 1.8362 0.4609
H 1.7168 -0.5010 -1.4437
N -1.9490 0.6871 -0.2350

Structure: O=CC/C=N\C[N+](=O)[O-]

13
C4H6BrNO
H -0.1033 1.5366 0.5549
H -1.8746 0.4514 2.1277
H 0.4144 -0.8301 -2.2457
C 0.2918 -0.3699 -1.2685
H 1.4662 -1.7358 -0.1136
O -1.1031 -1.1751 1.2361
N -0.7355 0.3600 -1.1070
C -1.3546 0.0026 1.2642
H -1.7795 1.7051 0.0766
H 1.2876 -0.1489 0.6556
Br 3.0804 -0.1081 -1.0671
C 1.3813 -0.6685 -0.2886
C -0.9712 0.9807 0.1755

Structure: O=CC/N=C\CBr

13
C4H6FNO
C 0.6311 -0.0743 0.7849
H 0.3243 -0.9788 1.3199
O -2.8855 -0.6212 -1.7905
H 1.5533 1.8293 1.0450
C -1.8330 -0.0639 -1.6091
H -0.9418 -1.5868 -0.3997
H -0.0797 -1.1838 -1.8971
H -1.6866 0.9989 -1.8634
N 0.2492 0.1961 -0.3917
C 1.5606 0.8458 1.5075
C -0.6178 -0.7632 -1.0426
H 2.5744 0.4432 1.5106
F 1.1517 0.9587 2.8262

Structure: O=CC/N=C/CF